Geometry and vibrations of CP(C)C1(C(=O)Nc2nccc3nnc(CN)cc23)CCCC1, C16H22N5OP (computed, gas phase, Å, at the energy minimum)

45
CP(C)C1(C(=O)Nc2nccc3nnc(CN)cc23)CCCC1 C16H22N5OP
C 0.431 3.882 0.380
P -0.152 2.739 1.687
C -1.602 3.665 2.318
C -0.965 1.411 0.648
C 0.146 0.599 -0.017
O 0.190 0.377 -1.210
N 1.075 0.088 0.870
C 2.246 -0.582 0.479
N 3.356 -0.140 1.008
C 4.525 -0.762 0.683
C 4.610 -1.811 -0.187
C 3.410 -2.319 -0.733
N 3.485 -3.399 -1.566
N 2.393 -3.913 -2.042
C 1.173 -3.415 -1.690
C 0.012 -4.143 -2.309
N -1.240 -3.429 -2.091
C 1.022 -2.333 -0.862
C 2.188 -1.722 -0.381
C -1.961 1.899 -0.422
C -3.105 0.888 -0.375
C -3.245 0.611 1.118
C -1.794 0.465 1.583
H 1.210 3.394 -0.207
H -0.373 4.193 -0.287
H 0.866 4.764 0.848
H -1.226 4.495 2.916
H -2.197 3.029 2.973
H -2.238 4.065 1.529
H 1.176 0.603 1.736
H 5.407 -0.355 1.156
H 5.551 -2.271 -0.447
H -0.066 -5.126 -1.842
H 0.261 -4.316 -3.361
H -1.253 -2.574 -2.633
H -2.016 -3.991 -2.412
H 0.037 -1.978 -0.611
H -2.347 2.885 -0.162
H -1.485 1.964 -1.396
H -2.811 -0.026 -0.896
H -4.020 1.261 -0.834
H -3.715 1.468 1.605
H -3.840 -0.272 1.347
H -1.464 -0.566 1.448
H -1.656 0.701 2.640

Harmonic vibrations (cm^-1): 16, 26, 43, 58, 71, 82, 86, 107, 110, 151, 166, 181, 190, 201, 203, 224, 231, 253, 264, 278, 315, 319, 337, 373, 396, 400, 415, 434, 496, 504, 520, 535, 543, 588, 605, 645, 668, 692, 712, 726, 736, 739, 760, 781, 808, 827, 845, 853, 862, 871, 887, 895, 909, 910, 922, 929, 953, 961, 970, 979, 987, 1012, 1019, 1053, 1075, 1084, 1089, 1096, 1104, 1127, 1181, 1189, 1200, 1220, 1246, 1265, 1268, 1279, 1284, 1309, 1318, 1322, 1330, 1347, 1348, 1349, 1356, 1375, 1408, 1438, 1462, 1464, 1471, 1476, 1477, 1485, 1488, 1498, 1503, 1505, 1518, 1524, 1598, 1625, 1660, 1663, 1746, 3015, 3030, 3034, 3038, 3042, 3043, 3061, 3072, 3084, 3102, 3109, 3119, 3120, 3125, 3128, 3136, 3196, 3223, 3245, 3501, 3519, 3595
Zero-point energy: 232.9 kcal/mol
Entropy at 298.15 K (vibrations below 60 cm^-1 counted as 60): 652.6 J/(mol K)
Rotational constants (GHz): 0.387, 0.167, 0.126